Electron affinities of radicals (calculated, gas phase, 298.15 K, ±1.8 kJ/mol)

radical,anion,electron affinity (kJ/mol)
C=CC1=N[N]C=N1,C=Cc1nc[n-]n1,311